# Calculated reaction energies (gas phase, 298.15 K, from a machine-learned potential, ±0.6 kcal/mol)

reaction: type, heat of reaction (kcal/mol)
- CCC(C)CS(C)(=O)=O + chlorine (ClCl) = CCC(C)(Cl)CS(C)(=O)=O + hydrogen chloride (Cl): chlorination of a saturated carbon, -30.9
- CCC(C)CS(C)(=O)=O + methane (C) = ethane (CC) + CC(C)CS(C)(=O)=O: exchange of groups with methane, 2.1
- CCC(C)CS(C)(=O)=O + chlorine (ClCl) = CC(Cl)C(C)CS(C)(=O)=O + hydrogen chloride (Cl): chlorination of a saturated carbon, -32.1
- CCC(C)CS(C)(=O)=O + methane (C) = ethane (CC) + CCCCS(C)(=O)=O: exchange of groups with methane, 3.0
- CCC(C)C[N+](=O)[O-] + methane (C) = ethane (CC) + CCCC[N+](=O)[O-]: exchange of groups with methane, 3.8
- CCC(C)C[N+](=O)[O-] + 3 hydrogen ([H][H]) = CCC(C)CN + 2 water (O): reduction of the nitro group with hydrogen, -101.5
- CCC(C)C[N+](=O)[O-] + chlorine (ClCl) = CC(Cl)C(C)C[N+](=O)[O-] + hydrogen chloride (Cl): chlorination of a saturated carbon, -31.0
- CCC(C)C[N+](=O)[O-] + chlorine (ClCl) = CCC(C)(Cl)C[N+](=O)[O-] + hydrogen chloride (Cl): chlorination of a saturated carbon, -30.9
- CCC(C)ON=O + water (O) = CCC(C)O + O=NO: hydrolysis of the nitrite, 5.9
- CCC(C)ON=O + methane (C) = propane (CCC) + CCON=O: exchange of groups with methane, 6.7
- CCC(C)ON=O + chlorine (ClCl) = CC(CCCl)ON=O + hydrogen chloride (Cl): chlorination of a saturated carbon, -28.7
- CCC(C)ON=O + chlorine (ClCl) = CCC(CCl)ON=O + hydrogen chloride (Cl): chlorination of a saturated carbon, -27.1
- CCC(C)OP(=O)(OC)OC + chlorine (ClCl) = CCC(CCl)OP(=O)(OC)OC + hydrogen chloride (Cl): chlorination of a saturated carbon, -27.2
- CCC(C)OP(=O)(OC)OC + water (O) = CCC(C)O + COP(=O)(O)OC: hydrolysis of the phosphate, 4.1
- CCC(C)OP(=O)(OC)OC + methane (C) = ethane (CC) + COP(=O)(OC)OC(C)C: exchange of groups with methane, 3.1
- CCC(C)OP(=O)(OC)OC + water (O) = CCC(C)OP(=O)(O)OC + methanol (CO): hydrolysis of the phosphate, 3.3
- CCC(C)P(=O)(OC)OC + water (O) = CCC(C)P(=O)(O)OC + methanol (CO): hydrolysis of the phosphate, 2.3
- CCC(C)P(=O)(OC)OC + chlorine (ClCl) = CCC(CCl)P(=O)(OC)OC + hydrogen chloride (Cl): chlorination of a saturated carbon, -28.1
- CCC(C)P(=O)(OC)OC + methane (C) = ethane (CC) + COP(=O)(OC)C(C)C: exchange of groups with methane, 2.1
- CCC(C)P(=O)(OC)OC + chlorine (ClCl) = COP(=O)(OC)C(C)C(C)Cl + hydrogen chloride (Cl): chlorination of a saturated carbon, -30.7
- CCCC(C)C(=O)OC + methane (C) = CCCC(C)C + methyl formate (COC=O): exchange of groups with methane, 9.8
- CCCC(C)C(=O)OC + chlorine (ClCl) = CCCC(C)C(=O)OCCl + hydrogen chloride (Cl): chlorination of a saturated carbon, -27.2
- CCCC(C)C(=O)OC + chlorine (ClCl) = COC(=O)C(C)CC(C)Cl + hydrogen chloride (Cl): chlorination of a saturated carbon, -32.7
- CCCC(C)C(=O)OC + water (O) = CCCC(C)C(=O)O + methanol (CO): hydrolysis of the C(=O)-O bond, 5.0